**Geometry and vibrations, computed (gas phase, Å, at the energy minimum)**

O=[N+]([O-])[C@@H]1C[C@H](S)[C@@H](C#COC(F)(F)F)[C@@H]2CNC[C@H]21, C11H13F3N2O3S:

33
C11H13F3N2O3S
H 1.292 0.596 0.638
H -1.665 1.188 1.013
C 0.260 0.277 0.823
H 0.991 -0.942 2.479
H 0.944 0.432 -1.821
C -0.917 1.485 -1.544
F 1.537 -4.461 -2.578
S -0.747 -0.720 -3.066
C -0.104 0.191 -1.631
C 1.685 -4.878 -1.330
O -0.840 4.633 -0.431
H -1.977 1.245 -1.440
H 0.683 2.794 2.074
H -0.950 2.696 2.731
C -0.494 2.326 -0.342
H -0.792 2.055 -2.465
C -0.624 1.514 0.923
C 0.640 -1.832 -0.400
H 0.096 -1.755 -2.968
N -1.372 3.545 -0.274
C 1.338 -2.807 -0.468
H 0.513 2.722 -0.459
H -0.771 -0.797 2.373
C 0.177 -0.260 2.242
H -0.282 0.887 3.899
C -0.164 2.123 2.241
H -1.225 -0.917 -0.170
O 2.129 -3.864 -0.513
F 0.528 -5.362 -0.915
N 0.262 0.965 3.055
F 2.596 -5.821 -1.288
C -0.182 -0.623 -0.325
O -2.562 3.365 -0.063

Frequencies (harmonic, cm-1): 8, 16, 28, 31, 57, 79, 88, 99, 113, 134, 159, 188, 236, 242, 264, 307, 313, 341, 357, 378, 414, 423, 453, 468, 474, 508, 534, 592, 602, 622, 638, 706, 734, 749, 766, 820, 842, 868, 888, 913, 937, 947, 952, 988, 1003, 1061, 1085, 1094, 1116, 1126, 1139, 1157, 1171, 1179, 1202, 1210, 1215, 1239, 1256, 1261, 1286, 1291, 1308, 1319, 1327, 1337, 1349, 1365, 1369, 1372, 1379, 1405, 1410, 1426, 1450, 1501, 1526, 1533, 1611, 2371, 2702, 2987, 3011, 3018, 3029, 3042, 3048, 3058, 3091, 3094, 3099, 3114, 3587
Zero-point energy: 153.8 kcal/mol
Entropy at 298.15 K (vibrations below 60 cm^-1 counted as 60): 602.4 J/(mol K)
Rotational constants (GHz): 0.604, 0.139, 0.119

O=[N+]([O-])[C@@H]1C[C@@]1(C#Cc1ccccn1)[C@H](CO)OC(F)(F)F, C13H11F3N2O4:

33
C13H11F3N2O4
O 1.978 2.847 -0.773
H -2.110 2.848 4.809
C -0.030 0.833 -0.213
H -0.635 -1.536 1.101
C -1.976 0.702 4.742
C 1.865 0.842 -1.917
H 2.554 0.132 -2.339
H -0.871 -1.241 -1.874
H 0.323 2.289 -2.482
C 0.633 1.268 -2.638
C -1.610 -0.381 3.950
C 0.515 -2.007 -0.434
C 0.500 0.349 -1.456
O -0.608 -2.193 0.390
C -1.005 0.989 2.220
H 1.365 -1.590 0.112
O 3.665 1.483 -0.667
C 0.302 -2.256 -3.720
H -1.703 -1.393 4.320
H 0.484 0.845 -3.619
C -0.484 1.028 0.888
C -1.344 2.134 2.935
H 0.804 -2.985 -0.815
F -0.649 -1.513 -4.302
H -1.215 3.107 2.485
H -2.356 0.539 5.739
F -0.302 -3.340 -3.233
C -1.838 1.982 4.223
N 2.553 1.808 -1.058
O 0.974 -1.572 -2.784
N -1.132 -0.256 2.713
C 0.191 -1.130 -1.654
F 1.159 -2.631 -4.651

Frequencies (harmonic, cm-1): 24, 29, 38, 39, 50, 63, 70, 90, 108, 136, 159, 176, 198, 214, 230, 287, 328, 341, 345, 408, 412, 435, 476, 486, 511, 528, 539, 549, 584, 594, 635, 638, 647, 668, 683, 720, 754, 758, 791, 834, 867, 883, 910, 913, 935, 988, 991, 1010, 1016, 1042, 1055, 1065, 1083, 1090, 1105, 1109, 1116, 1135, 1168, 1197, 1216, 1241, 1253, 1272, 1280, 1313, 1314, 1329, 1357, 1384, 1397, 1410, 1423, 1430, 1468, 1473, 1504, 1506, 1608, 1613, 1638, 2307, 3034, 3089, 3107, 3163, 3185, 3199, 3215, 3221, 3254, 3268, 3676
Zero-point energy: 147.8 kcal/mol
Entropy at 298.15 K (vibrations below 60 cm^-1 counted as 60): 616.5 J/(mol K)
Rotational constants (GHz): 0.425, 0.160, 0.128

O=[N+]([O-])[C@@H]1C[C@@H]1CC[C@@H]1CCCCN1, C10H18N2O2:

32
C10H18N2O2
C -0.075 -2.996 -0.657
H 0.023 -1.019 -1.516
O 0.632 3.021 -2.308
H -1.278 1.075 1.217
H 0.315 3.089 1.777
H -3.462 -2.667 -0.063
O 2.256 1.822 -1.519
H -1.823 -2.855 -1.905
H 2.569 4.156 1.453
H 0.538 -3.442 -1.441
C -2.398 -2.545 0.140
H 1.027 0.707 2.079
N -2.117 -1.117 0.263
H -2.204 -2.999 1.116
H -2.397 -0.650 -0.594
C -1.555 -3.246 -0.919
H -1.772 -4.316 -0.926
C -0.504 0.664 0.565
C 0.206 -1.501 -0.550
C 1.006 2.591 1.109
H 1.258 -1.335 -0.308
C 1.255 3.401 -0.145
H 0.208 -3.482 0.282
H -0.674 1.087 -0.432
C -0.698 -0.843 0.494
H 0.719 4.321 -0.297
N 1.405 2.694 -1.418
H -0.459 -1.272 1.476
H 3.149 2.626 0.622
C 0.870 1.091 1.068
H 1.657 0.674 0.444
C 2.324 3.267 0.894

Frequencies (harmonic, cm-1): 20, 31, 55, 77, 100, 162, 221, 231, 236, 260, 319, 336, 401, 435, 454, 476, 486, 517, 588, 663, 735, 769, 787, 817, 830, 840, 862, 874, 884, 915, 948, 951, 975, 1000, 1041, 1061, 1075, 1079, 1082, 1111, 1126, 1131, 1148, 1150, 1183, 1194, 1222, 1241, 1248, 1282, 1298, 1315, 1331, 1347, 1354, 1365, 1371, 1383, 1393, 1396, 1408, 1413, 1437, 1475, 1487, 1488, 1490, 1492, 1500, 1505, 1506, 1600, 2990, 3009, 3015, 3017, 3020, 3024, 3043, 3066, 3072, 3075, 3079, 3087, 3118, 3154, 3158, 3242, 3254, 3480
Zero-point energy: 177.1 kcal/mol
Entropy at 298.15 K (vibrations below 60 cm^-1 counted as 60): 485.5 J/(mol K)
Rotational constants (GHz): 1.365, 0.326, 0.307

O=[N+]([O-])[C@@H]1C[C@H]1CC[C@@H]1CCCCN1, C10H18N2O2:

32
C10H18N2O2
C -1.210 0.491 -1.473
H 2.439 -1.288 1.629
H -2.197 -1.199 1.389
H -0.340 1.077 -1.219
H -0.349 1.499 1.207
C -1.733 0.695 -2.858
H 3.304 0.972 2.039
H -2.782 0.521 -3.050
O 1.031 0.435 -3.296
H 2.231 1.634 0.807
H -1.368 -1.507 -2.496
H 1.223 1.985 3.044
C -2.097 0.074 -0.328
N 0.936 -0.657 0.261
H -1.247 1.438 -3.470
O 0.974 -1.713 -2.997
C -0.143 0.719 1.944
C -0.924 -0.527 -2.538
H -2.371 0.962 0.246
C -0.143 -0.637 1.247
C -1.480 -0.980 0.594
H 0.038 -1.399 2.025
C 2.248 -0.501 0.882
H 3.006 -0.588 0.105
C 2.329 0.853 1.565
H -0.941 0.747 2.688
H -3.030 -0.329 -0.729
H 0.909 -1.529 -0.254
C 1.211 0.992 2.593
N 0.461 -0.600 -2.991
H 1.374 0.272 3.400
H -1.353 -1.911 0.032

Frequencies (harmonic, cm-1): 30, 50, 68, 88, 113, 168, 199, 247, 265, 307, 321, 352, 375, 419, 447, 461, 502, 544, 615, 685, 724, 767, 801, 816, 844, 859, 874, 884, 897, 929, 934, 957, 990, 1005, 1022, 1042, 1075, 1076, 1090, 1103, 1110, 1138, 1143, 1162, 1175, 1184, 1210, 1235, 1266, 1277, 1298, 1304, 1326, 1338, 1366, 1370, 1372, 1388, 1391, 1398, 1412, 1429, 1442, 1476, 1479, 1486, 1489, 1496, 1499, 1506, 1512, 1604, 2899, 2934, 3016, 3022, 3029, 3032, 3037, 3064, 3075, 3079, 3082, 3089, 3091, 3149, 3202, 3231, 3252, 3503
Zero-point energy: 177.3 kcal/mol
Entropy at 298.15 K (vibrations below 60 cm^-1 counted as 60): 478.6 J/(mol K)
Rotational constants (GHz): 1.023, 0.493, 0.401

O=[N+]([O-])[C@@H]1C[C@H]1CC[C@H]1CCCCN1, C10H18N2O2:

32
C10H18N2O2
H -1.671 1.155 -1.709
C -1.796 -0.001 2.616
H -0.504 -0.940 -2.259
N -1.135 -0.645 0.294
N 2.895 -0.937 -0.034
C 0.034 0.006 -2.329
H -1.560 -2.001 1.814
H -1.693 -0.303 3.660
H 0.474 0.634 0.387
C -1.106 -1.015 1.710
H -1.746 2.130 2.993
H -0.055 -1.110 1.998
C -0.574 0.689 0.069
C 2.144 -1.528 -2.382
H -0.151 2.011 -1.554
C -1.211 1.390 2.397
H -0.171 1.398 2.735
H 2.141 0.622 -2.003
H -2.099 -0.645 -0.026
H 0.995 -1.760 -0.444
H -0.774 2.728 0.751
H -2.866 0.011 2.387
H 3.193 -1.497 -2.633
C 1.804 -1.259 -0.948
C 1.485 -0.239 -2.009
H -2.296 1.858 0.590
H -0.044 0.343 -3.365
O 3.911 -0.434 -0.491
C -1.254 1.761 0.918
C -0.624 1.035 -1.413
H 1.550 -2.286 -2.872
O 2.703 -1.170 1.153

Frequencies (harmonic, cm-1): 39, 51, 67, 89, 112, 180, 183, 240, 253, 292, 325, 339, 373, 433, 457, 468, 494, 526, 565, 684, 732, 757, 805, 820, 831, 861, 878, 889, 910, 942, 947, 950, 976, 1001, 1009, 1048, 1075, 1077, 1082, 1106, 1112, 1128, 1144, 1150, 1157, 1194, 1226, 1241, 1250, 1277, 1294, 1323, 1331, 1335, 1364, 1367, 1378, 1382, 1392, 1405, 1409, 1412, 1439, 1473, 1479, 1483, 1490, 1491, 1496, 1502, 1508, 1599, 3002, 3010, 3015, 3020, 3025, 3029, 3040, 3059, 3067, 3074, 3081, 3087, 3088, 3152, 3164, 3237, 3254, 3468
Zero-point energy: 177.2 kcal/mol
Entropy at 298.15 K (vibrations below 60 cm^-1 counted as 60): 480.4 J/(mol K)
Rotational constants (GHz): 1.032, 0.465, 0.385

O=[N+]([O-])[C@@H]1C[C@@H]2CC[C@@H]3C[C@H](CS[C@H]4CCCSCC4)[C@H]3[C@@H]2N1, C17H28N2O2S2:

51
C17H28N2O2S2
H 1.611 -3.588 0.806
H 1.351 0.701 -1.553
H -0.407 4.587 0.659
H -2.535 1.006 0.501
C 1.818 1.410 0.433
C 2.768 -3.053 -0.939
C -0.988 -3.826 0.009
H -1.794 3.233 1.864
H 1.645 -1.286 0.739
H -3.373 5.022 1.605
C 1.839 0.348 -0.641
H -2.943 2.193 -0.724
C -2.673 3.021 1.255
H 3.062 -3.592 -1.840
H 1.581 -4.812 -0.436
C 3.195 -0.323 -1.022
H -2.275 -2.885 1.529
H 3.766 0.094 -1.848
H -0.415 -1.238 -1.483
S 0.183 1.694 1.165
C 1.547 -3.734 -0.273
S -2.400 5.158 -0.586
H 2.233 2.352 0.074
O -0.583 -4.186 2.880
C -3.280 4.330 0.769
C 0.184 -3.214 -0.771
H 3.615 -3.090 -0.251
H 0.094 -3.452 -1.832
H -0.901 3.261 -2.045
C 2.385 -1.618 -1.254
H 0.668 3.187 -1.264
C -1.281 -2.801 1.094
C -0.011 -1.677 -0.564
H -0.727 1.160 -0.962
N -0.388 -3.111 2.335
O 0.412 -2.268 2.706
N -1.016 -1.554 0.501
H -3.399 2.569 1.933
H 2.422 1.090 1.284
C -0.405 3.264 -1.070
H -4.280 4.153 0.372
C -2.315 2.016 0.153
H -0.829 -0.795 1.146
C -0.690 4.600 -0.393
H 3.833 -0.412 -0.140
C 1.340 -1.067 -0.289
H -1.874 -3.903 -0.619
C -0.851 2.022 -0.304
H -0.775 -4.807 0.426
H 1.958 -1.561 -2.261
H -0.104 5.383 -0.872

Frequencies (harmonic, cm-1): 23, 27, 38, 47, 54, 75, 91, 99, 118, 129, 176, 183, 201, 210, 236, 262, 280, 286, 300, 318, 357, 378, 384, 388, 402, 414, 426, 459, 479, 506, 532, 561, 586, 609, 625, 650, 661, 703, 717, 750, 767, 789, 800, 815, 832, 846, 848, 858, 871, 884, 895, 906, 914, 958, 961, 980, 993, 1003, 1008, 1008, 1020, 1040, 1055, 1068, 1091, 1095, 1104, 1105, 1120, 1130, 1156, 1161, 1166, 1183, 1191, 1192, 1201, 1208, 1225, 1237, 1245, 1249, 1256, 1260, 1266, 1279, 1287, 1296, 1301, 1305, 1323, 1330, 1334, 1335, 1344, 1347, 1350, 1353, 1371, 1382, 1384, 1394, 1399, 1402, 1407, 1409, 1438, 1464, 1466, 1475, 1480, 1488, 1491, 1492, 1492, 1499, 1505, 1508, 1604, 2994, 3010, 3022, 3031, 3035, 3038, 3040, 3041, 3045, 3050, 3051, 3052, 3055, 3058, 3060, 3068, 3077, 3080, 3081, 3083, 3092, 3100, 3101, 3102, 3110, 3121, 3135, 3521
Zero-point energy: 278.3 kcal/mol
Entropy at 298.15 K (vibrations below 60 cm^-1 counted as 60): 645.9 J/(mol K)
Rotational constants (GHz): 0.399, 0.127, 0.109